**Conformers, calculated (gas phase, atoms numbered as in the SMILES, hydrogens last, ±0.1 kcal/mol)**

O=[N+]([O-])[C@H]1CCC[C@@H](S)O1

| conformer | shape | energy above the lowest (kcal/mol) |
| --- | --- | --- |
| 1 | O1-N2-C4-C5 85°; C7-C8-S9-H19 53°; N2 on C4 equatorial; S9 on C8 equatorial | 0.00 |
| 2 | O1-N2-C4-C5 -112°; C7-C8-S9-H19 55° | 1.03 |
| 3 | O1-N2-C4-C5 73°; C7-C8-S9-H19 -169° | 1.91 |
| 4 | O1-N2-C4-C5 80°; C7-C8-S9-H19 -58°; N2 on C4 equatorial; S9 on C8 equatorial | 2.07 |

O=[N+]([O-])[C@H]1CCC[C@H](c2ccccc2)O1

| conformer | shape | energy above the lowest (kcal/mol) |
| --- | --- | --- |
| 1 | O1-N2-C4-C5 62°; C7-C8-C9-C10 95°; N2 on C4 axial; C9 on C8 equatorial | 0.00 |
| 2 | O1-N2-C4-C5 -99°; C7-C8-C9-C10 -83° | 3.58 |
| 3 | O1-N2-C4-C5 -99°; C7-C8-C9-C10 -91° | 3.62 |
| 4 | O1-N2-C4-C5 -109°; C7-C8-C9-C10 -168° | 3.84 |

O=[N+]([O-])[C@H]1CCC[C@@H](c2ccccc2)O1

| conformer | shape | energy above the lowest (kcal/mol) |
| --- | --- | --- |
| 1 | O1-N2-C4-C5 81°; C7-C8-C9-C10 -86°; N2 on C4 equatorial; C9 on C8 equatorial | 0.00 |
| 2 | O1-N2-C4-C5 -114°; C7-C8-C9-C10 -103° | 1.04 |
| 3 | O1-N2-C4-C5 -102°; C7-C8-C9-C10 170°; N2 on C4 equatorial; C9 on C8 equatorial | 1.63 |
| 4 | O1-N2-C4-C5 -90°; C7-C8-C9-C10 105° | 5.61 |

O[C@H]1CCC[C@H](C(F)(F)F)O1

| conformer | shape | energy above the lowest (kcal/mol) |
| --- | --- | --- |
| 1 | H12-O1-C2-C3 176°; C5-C6-C7-F8 179°; O1 on C2 axial; C7 on C6 equatorial | 0.00 |
| 2 | H12-O1-C2-C3 177°; C5-C6-C7-F8 -63° | 3.49 |
| 3 | H12-O1-C2-C3 -179°; C5-C6-C7-F8 -179°; O1 on C2 equatorial; C7 on C6 axial | 3.50 |
| 4 | H12-O1-C2-C3 -61°; C5-C6-C7-F8 60°; O1 on C2 equatorial; C7 on C6 axial | 4.25 |
| 5 | H12-O1-C2-C3 178°; C5-C6-C7-F8 57° | 5.96 |